Interaction energies (calculated, gas phase, molecules kept rigid in the shapes that they have in contact, zero with the same shapes far apart, ±0.1 kcal/mol)

**acetaldehyde (CC=O) and bromomethane (CBr), C···Br**

distance (Å): interaction energy (kcal/mol)
3.06: -1.9
3.26: -3.6
3.46: -4.0
3.66: -3.8
3.86: -3.3
4.16: -2.6
4.46: -2.0
4.96: -1.3
5.46: -0.8
6.46: -0.4
7.46: -0.2
9.46: -0.1

**ClCCSCBr and ethane (CC), Br···C**

3.69: -2.3
3.89: -3.0
4.09: -3.1
4.29: -3.0
4.49: -2.8
4.79: -2.4
5.09: -1.9
5.59: -1.4
6.09: -1.0
7.09: -0.4
8.09: -0.2
10.09: 0.0

**cyanide ([C-]#N) and cyclopentadiene (C1=CCC=C1), N···C**

2.86: -5.2
3.06: -7.3
3.26: -7.8
3.46: -7.5
3.66: -6.9
3.96: -5.9
4.26: -4.9
4.76: -3.6
5.26: -2.7
6.26: -1.5
7.26: -1.1
9.26: -0.6

**acetonitrile (CC#N) and carbon dioxide (O=C=O), N···C**

2.74: -0.9
2.94: -2.4
3.14: -2.7
3.34: -2.5
3.54: -2.2
3.84: -1.6
4.14: -1.2
4.64: -0.7
5.14: -0.4
6.14: -0.2
7.14: -0.1
9.14: 0.0

**O=NCCCF and acetamide (CC(N)=O), C···O**

2.75: -3.6
2.95: -6.0
3.15: -6.6
3.35: -6.3
3.55: -5.6
3.85: -4.5
4.15: -3.6
4.65: -2.4
5.15: -1.7
6.15: -0.9
7.15: -0.5
9.15: -0.2

**methyl acetate (COC(C)=O) and acetone (CC(C)=O), O···C**

2.61: -3.1
2.81: -5.4
3.01: -6.0
3.21: -5.7
3.41: -5.0
3.71: -4.0
4.01: -3.0
4.51: -2.0
5.01: -1.3
6.01: -0.6
7.01: -0.3
9.01: -0.1